## Calculated enthalpies of isomers of C2HF2N3O (isolated molecules, 298.15 K, machine-learned potential, ±1.5 kJ/mol)

isomer: ΔH relative to the lowest isomer listed (kJ/mol)
FC(F)c1nnno1: 0
FC(F)c1nnon1: 43